# Calculated reaction enthalpies from bond strengths (isolated molecules, 298.15 K, bond dissociation enthalpies in kJ/mol, ±2 kJ/mol)

C=Cc1cscc1C(C)=O + C -> CC + C=Cc1cscc1C=O: ΔH 36.6 kJ/mol
  broken: C-C in C=Cc1cscc1C(C)=O 352.7, C-H in C 438.0
  formed: C-C in CC 376.5, C-H in C=Cc1cscc1C=O 377.6